## Computed molecules in contact (isolated molecules, best geometry found, against the relaxed molecules far apart, ±0.004 eV)

| pair | binding energy (eV) |
| --- | --- |
| CC(C)=CCO with chloromethane, CCl | 0.194 |
| O=C(O)/C=C/[SiH3] with pyridine, c1ccncc1 | 0.537 |
| O=CCCCS with chlorobenzene, Clc1ccccc1 | 0.166 |
| pyrrole, c1cc[nH]c1 with thiophene, c1ccsc1 | 0.194 |
| C/C(N)=C/Cl with ethanol, CCO | 0.277 |
| C/C(CCl)=N/O with acetamide, CC(N)=O | 0.498 |